Reaction enthalpies from bond strengths (computed, isolated molecules, 298.15 K, bond dissociation enthalpies in kJ/mol, machine-learned potential, ±2 kJ/mol)

OCN1CCC(F)C1 + methane (C) -> ethanol (CCO) + FC1CCNC1; broken C-N in OCN1CCC(F)C1 331.4, C-H in methane (C) 438.0; formed C-C in ethanol (CCO) 363.9, N-H in FC1CCNC1 383.8; ΔH 769.4 - 747.7 = 21.7 kJ/mol

C=Cc1cc(N)n[nH]1 + ammonia (N) -> Nc1cc(N)[nH]n1 + ethylene (C=C); broken C-C in C=Cc1cc(N)n[nH]1 515.8, N-H in ammonia (N) 448.6; formed C-N in Nc1cc(N)[nH]n1 453.8, C-H in ethylene (C=C) 462.1; ΔH 964.4 - 915.9 = 48.5 kJ/mol

CCC1=CC(C(F)F)C1 + hydrogen chloride (Cl) -> FC(F)C1C=C(CCCl)C1 + hydrogen ([H][H]); broken C-H in CCC1=CC(C(F)F)C1 427.9, Cl-H in hydrogen chloride (Cl) 431.1; formed C-Cl in FC(F)C1C=C(CCCl)C1 358.3, H-H in hydrogen ([H][H]) 435.4; ΔH 859.0 - 793.7 = 65.3 kJ/mol